Proton affinities, computed (gas phase, 298.15 K, ±3 kJ/mol):

Cc1onc(F)c1CC1CCC1CC(=O)c1cnn[nH]1

ion formed: atom, proton affinity (kJ/mol)
- Cc1onc(F)c1CC1CCC1CC(=O)c1c[nH+]n[nH]1: N, 922
- Cc1o[nH+]c(F)c1CC1CCC1CC(=O)c1cnn[nH]1: N, 881
- Cc1onc(F)c1CC1CCC1CC(=O)c1cn[nH+][nH]1: N, 876
- Cc1onc(F)c1CC1CCC1CC(=[OH+])c1cnn[nH]1: O, 841

Cc1onc(S(C)(=O)=O)c1CN

- Cc1onc(S(C)(=O)=O)c1C[NH3+]: N, 942
- Cc1o[nH+]c(S(C)(=O)=O)c1CN: N, 864